Calculated forces (±9 meV/Å), one bond to hydrogen stretched or pressed. Atoms in the order of the SMILES, hydrogens last

molecule	bond	relaxed length (Å)	length (Å)	force on H, away from its neighbour (meV/Å)	energy above the relaxed shape (meV)
C#CCCNC(=O)Cc1ccncc1	C10–H23	1.082	1.190	-2780	167